# Effects of one substituent, calculated (gas phase, 298.15 K, from a machine-learned potential, ±2 kJ/mol)

## Bond dissociation enthalpy

substituent	molecule	product	bond dissociation enthalpy (kJ/mol)
phenyl	O=C1CCC(c2ccccc2)O1	O=C1CC[C](c2ccccc2)O1 + [H]	353
ethynyl	C#CC1CCC(=O)O1	C#C[C]1CCC(=O)O1 + [H]	360
methoxycarbonyl	COC(=O)C1CCC(=O)O1	COC(=O)[C]1CCC(=O)O1 + [H]	372
dimethylamino	CN(C)C1CCC(=O)O1	CN(C)[C]1CCC(=O)O1 + [H]	394
cyclopropyl	O=C1CCC(C2CC2)O1	O=C1CC[C](C2CC2)O1 + [H]	395
acetamido	CC(=O)NC1CCC(=O)O1	CC(=O)N[C]1CCC(=O)O1 + [H]	397
methyl	CC1CCC(=O)O1	C[C]1CCC(=O)O1 + [H]	401
benzyl	O=C1CCC(Cc2ccccc2)O1	O=C1CC[C](Cc2ccccc2)O1 + [H]	404
aminomethyl	NCC1CCC(=O)O1	NC[C]1CCC(=O)O1 + [H]	406
hydroxy	O=C1CCC(O)O1	O=C1CC[C](O)O1 + [H]	409
trifluoromethyl	O=C1CCC(C(F)(F)F)O1	O=C1CC[C](C(F)(F)F)O1 + [H]	411
bromo	O=C1CCC(Br)O1	O=C1CC[C](Br)O1 + [H]	411

substituent	molecule	product	bond dissociation enthalpy (kJ/mol)
bromo	CC(=O)NCNC(=O)CBr	CC(=O)N[CH]NC(=O)CBr + [H]	383
carboxy	CC(=O)NCNC(=O)CC(=O)O	CC(=O)N[CH]NC(=O)CC(=O)O + [H]	383
hydroxymethyl	CC(=O)NCNC(=O)CCO	CC(=O)N[CH]NC(=O)CCO + [H]	386
methyl	CCC(=O)NCNC(C)=O	CCC(=O)N[CH]NC(C)=O + [H]	387
ethyl	CCCC(=O)NCNC(C)=O	CCCC(=O)N[CH]NC(C)=O + [H]	388
cyclopropyl	CC(=O)NCNC(=O)CC1CC1	CC(=O)N[CH]NC(=O)CC1CC1 + [H]	391
methylthio	CSCC(=O)NCNC(C)=O	CSCC(=O)N[CH]NC(C)=O + [H]	391
phenyl	CC(=O)NCNC(=O)Cc1ccccc1	CC(=O)N[CH]NC(=O)Cc1ccccc1 + [H]	392
amino	CC(=O)NCNC(=O)CN	CC(=O)N[CH]NC(=O)CN + [H]	392
methoxycarbonyl	COC(=O)CC(=O)NCNC(C)=O	COC(=O)CC(=O)N[CH]NC(C)=O + [H]	396
methoxy	COCC(=O)NCNC(C)=O	COCC(=O)N[CH]NC(C)=O + [H]	404
H	CC(=O)NCNC(C)=O	CC(=O)N[CH]NC(C)=O + [H]	410

## Proton affinity

substituent	molecule	product	proton affinity (kJ/mol)
carboxy	NC(=O)CC(=O)C(=O)O	NC(=[OH+])CC(=O)C(=O)O	870
H	NC(=O)CC=O	NC(=[OH+])CC=O	875
acetyl	CC(=O)C(=O)CC(N)=O	CC(=O)C(=O)CC(N)=[OH+]	888
methylthio	CSC(=O)CC(N)=O	CSC(=O)CC(N)=[OH+]	897
vinyl	C=CC(=O)CC(N)=O	C=CC(=O)CC(N)=[OH+]	903
aminomethyl	NCC(=O)CC(N)=O	NCC(=O)CC(N)=[OH+]	904
benzyl	NC(=O)CC(=O)Cc1ccccc1	NC(=[OH+])CC(=O)Cc1ccccc1	910
trimethylsilyl	C[Si](C)(C)C(=O)CC(N)=O	C[Si](C)(C)C(=O)CC(N)=[OH+]	916